# Geometry, computed (isolated molecules, Å, at the energy minimum)

15
C5H7NS2
N -1.262 2.229 2.490
C -0.912 -0.078 1.301
C 0.444 -0.092 0.587
S -0.392 0.253 -1.950
H -0.961 -0.884 2.031
H -1.707 -0.238 0.573
H 0.065 1.872 -0.263
H -0.139 -2.082 -2.321
C -1.132 1.199 1.982
H 1.436 -1.254 -2.380
H 1.557 1.099 -0.831
C 0.520 0.923 -0.547
C 0.481 -1.315 -1.864
H 1.237 0.109 1.307
S 0.764 -1.742 -0.114
SMILES: N#CC[C@@H]1CSCS1

19
C6H9NO3
H 2.860 -2.029 2.142
O 0.232 1.632 -2.273
C -2.300 0.962 -1.120
H -2.910 1.470 -0.374
C 0.151 0.969 -1.258
H -2.810 0.047 -1.428
O 2.518 -1.171 1.862
O 0.806 -2.495 1.287
H -2.168 1.608 -1.983
H -1.428 0.018 1.358
H -1.057 -1.284 0.219
H 0.851 0.655 1.552
C 1.303 0.306 -0.521
H 1.626 -0.549 -1.117
C 0.686 -0.130 0.816
H 2.144 0.985 -0.418
C -0.807 -0.260 0.507
N -0.994 0.665 -0.590
C 1.297 -1.399 1.338
SMILES: CN1C[C@@H](C(=O)O)CC1=O

18
C8H4N4O2
N 3.515 -1.055 -3.219
C -0.866 0.608 0.845
O -1.699 -1.617 1.256
C 0.938 -0.276 -0.851
H -1.003 -1.833 0.623
C 1.908 -0.734 -1.765
H -3.355 -0.423 2.858
C 0.119 0.162 -0.075
C 2.854 -0.091 -2.499
H -0.403 2.712 0.737
C -1.039 1.960 1.183
N -2.769 1.525 2.622
O 1.987 -2.046 -2.025
N -1.947 2.405 2.033
N 3.045 -2.192 -2.974
C -2.664 0.236 2.351
C -1.722 -0.293 1.461
H 3.100 0.951 -2.562
SMILES: Oc1cnncc1C#Cc1cnno1

30
C14H12N2O2
C 1.955 0.711 0.482
H -2.615 3.044 1.585
C -1.577 -2.018 -0.954
C -2.124 0.123 2.896
C 2.078 0.304 -1.860
H -1.733 1.900 -0.425
C -1.618 -0.604 1.827
H -0.952 -0.035 -1.469
H 0.684 -1.603 0.543
C 0.560 -1.148 -0.445
H 1.588 0.482 1.474
H 1.835 -0.262 -2.748
H 3.139 2.380 1.134
H -2.250 -0.349 3.862
C -1.467 0.021 0.589
C -0.901 -0.695 -0.600
O 1.620 -2.756 -1.960
C -2.328 2.002 1.636
C 0.647 -2.290 -1.451
C 1.564 -0.049 -0.616
H -1.348 -1.642 1.972
N 3.322 2.125 -0.897
H 3.362 1.672 -2.901
H -2.457 -1.898 -1.578
N -2.479 1.409 2.821
C 2.825 1.777 0.292
C -1.835 1.358 0.506
H -1.840 -2.592 -0.065
C 2.945 1.387 -1.944
O -0.602 -2.753 -1.707
SMILES: O=C1OC[C@@H](c2ccncc2)[C@@H]1c1ccncc1

24
C9H12N2O
H -0.981 1.763 1.706
C -0.529 -1.039 -0.279
C -0.710 0.419 -0.637
C -1.392 -3.211 -0.645
C 0.923 2.736 1.889
H -0.638 0.498 -1.723
N 0.344 -1.566 0.476
C 0.281 1.327 0.029
H 3.439 2.515 -0.367
H -0.414 -3.559 -0.966
C 2.473 2.353 0.090
H -1.487 -3.370 0.426
C -0.013 1.928 1.251
H 2.897 3.575 1.804
H -3.337 -3.582 -1.048
H -2.348 -3.744 -2.343
H 0.956 -0.845 0.846
C 2.169 2.949 1.310
O -1.465 -1.783 -0.896
N -2.422 -3.889 -1.346
H 1.773 1.083 -1.492
H 0.680 3.198 2.835
H -1.731 0.698 -0.374
C 1.534 1.548 -0.544
SMILES: N=C(Cc1ccccc1)OCN